Isomers, calculated (gas phase, 298.15 K, from a machine-learned potential, ±0.015 eV):

C16H24N4O3

isomer,enthalpy above the lowest of these (eV)
C[C@@H](Oc1ncn(/C=C/[C@H]2C[C@H]3CCC[C@@H]3[C@@H]2CO)n1)C(N)=O,0.273
C[C@@H](Oc1ncn(/C=C/[C@H]2C[C@H]3CCC[C@H]3[C@H]2CO)n1)C(N)=O,0.000
C[C@@H](Oc1ncn(/C=C/[C@H]2C[C@@H]3CCC[C@H]3[C@@H]2CO)n1)C(N)=O,0.200
C[C@@H](Oc1ncn(/C=C\[C@@H]2C[C@@H]3CCC[C@H]3[C@@H]2CO)n1)C(N)=O,0.137

C12H10

isomer,enthalpy above the lowest of these (eV)
C#C[C@@H](C#CC)c1ccccc1,3.677
C#C/C=C/c1cccc(C=C)c1,2.781
C=Cc1cccc2ccccc12,0.417
c1ccc(-c2ccccc2)cc1,0.000

C19H32N2O2S

isomer,enthalpy above the lowest of these (eV)
CCO[C@@H]1C[C@H]2CC[C@@H](COc3cnc(C(C)(C)CC)s3)N[C@@H]2C1,0.088
CCO[C@@H]1C[C@@H]2CC[C@H](COc3cnc(C(C)(C)CC)s3)N[C@H]2C1,0.028
CCO[C@@H]1C[C@@H]2CC[C@H](COc3cnc(C(C)(C)CC)s3)N[C@@H]2C1,0.000
CCO[C@@H]1C[C@@H]2CC[C@@H](COc3cnc(C(C)(C)CC)s3)N[C@@H]2C1,0.011